A relaxed molecule, calculated positions (Å). Atoms in the order of the SMILES, hydrogens last

28
C13H12FNO
C -2.061 2.970 -0.727
C -1.511 2.312 -1.749
O -0.743 1.193 -1.710
C -0.479 0.661 -0.411
C -1.721 -0.019 0.115
C -1.831 -0.668 1.274
C -0.719 -0.839 2.285
C -0.148 0.441 2.706
N 0.298 1.468 2.997
C 0.694 -0.275 -0.549
C 1.916 0.041 0.037
C 3.003 -0.821 -0.078
C 2.841 -1.991 -0.793
F 3.881 -2.831 -0.909
C 1.640 -2.332 -1.396
C 0.565 -1.466 -1.265
H -2.632 3.857 -0.946
H -1.967 2.669 0.304
H -1.634 2.639 -2.772
H -0.189 1.482 0.252
H -2.586 0.039 -0.534
H -2.778 -1.123 1.528
H 0.091 -1.441 1.868
H -1.087 -1.353 3.171
H 2.020 0.960 0.598
H 3.957 -0.596 0.375
H 1.564 -3.256 -1.950
H -0.382 -1.714 -1.723

Bonds of each atom but hydrogen, with their lengths:
C1: C2 1.334, H17 1.077, H18 1.078
C2: C1 1.334, O3 1.358, H19 1.081
O3: C2 1.358, C4 1.428
C4: O3 1.428, C5 1.511, C10 1.507, H20 1.094
C5: C4 1.511, C6 1.333, H21 1.083
C6: C5 1.333, C7 1.513, H22 1.081
C7: C6 1.513, C8 1.463, H23 1.092, H24 1.088
C8: C7 1.463, N9 1.157
N9: C8 1.157
C10: C4 1.507, C11 1.392, C16 1.396
C11: C10 1.392, C12 1.392, H25 1.082
C12: C11 1.392, C13 1.381, H26 1.080
C13: C12 1.381, F14 1.342, C15 1.386
F14: C13 1.342
C15: C13 1.386, C16 1.387, H27 1.080
C16: C10 1.396, C15 1.387, H28 1.081

Double bonds: C1=C2, C5=C6
Triple bond: C8#N9
Aromatic bonds: C10:C11, C10:C16, C11:C12, C12:C13, C13:C15, C15:C16

C4 [C@@H]: H20, C5, C10 clockwise seen from O3
C5=C6 Z: C4 and C7 on the same side

SMILES: C=CO[C@@H](/C=C\CC#N)c1ccc(F)cc1